# Computed bond dissociation enthalpies (isolated molecules, 298.15 K, some bonds left out, ±0.02 eV)

## OC1CC(S)(Cl)CC1Cl

bond	radicals formed	bond dissociation enthalpy (eV)
C-O	[OH] (hydroxyl radical) + SC1(Cl)C[CH]C(Cl)C1	4.051
C-S	OC1C[C](Cl)CC1Cl + [SH] (sulfanyl radical)	2.957
C-Cl	OC1C[C](S)CC1Cl + [Cl] (chlorine atom)	3.254
C-Cl	OC1[CH]CC(S)(Cl)C1 + [Cl] (chlorine atom)	3.563
O-H	[O]C1CC(S)(Cl)CC1Cl + [H] (hydrogen atom)	4.677
C-H	O[C]1CC(S)(Cl)CC1Cl + [H] (hydrogen atom)	4.036
C-H	OC1[CH]C(S)(Cl)CC1Cl + [H] (hydrogen atom)	4.260
S-H	OC1CC([S])(Cl)CC1Cl + [H] (hydrogen atom)	3.823
C-H	OC1CC(S)(Cl)[CH]C1Cl + [H] (hydrogen atom)	4.210
C-H	OC1CC(S)(Cl)C[C]1Cl + [H] (hydrogen atom)	4.135

## C=Cc1cnc(F)nc1

bond	radicals formed	bond dissociation enthalpy (eV)
C-C	[CH]=C (vinyl radical) + Fc1nc[c]cn1	5.148
C-F	C=Cc1cn[c]nc1 + [F] (fluorine atom)	5.620
C-H	[CH]=Cc1cnc(F)nc1 + [H] (hydrogen atom)	4.817
C-H	C=[C]c1cnc(F)nc1 + [H] (hydrogen atom)	4.534
C-H	C=Cc1[c]nc(F)nc1 + [H] (hydrogen atom)	4.637

## CC#CCN

bond	radicals formed	bond dissociation enthalpy (eV)
C-C	[CH3] (methyl radical) + [C]#CCN	5.417
C-C	[C]#CC + [CH2]N	5.040
C-N	[CH2]C#CC + [NH2] (amino radical)	3.184
C-H	[CH2]C#CCN + [H] (hydrogen atom)	3.940
C-H	CC#C[CH]N + [H] (hydrogen atom)	3.562
N-H	CC#CC[NH] + [H] (hydrogen atom)	4.380

## CC(C)CC(=O)N(C)CN(C)C

bond	radicals formed	bond dissociation enthalpy (eV)
C-C	[CH3] (methyl radical) + C[CH]CC(=O)N(C)CN(C)C	3.841
C-C	C[CH]C (isopropyl radical) + [CH2]C(=O)N(C)CN(C)C	3.675
C-C	[CH2]C(C)C + CN(C)CN(C)[C]=O	3.688
C-N	CC(C)C[C]=O + C[N]CN(C)C	3.924
C-N	CC(C)CC(=O)[N]CN(C)C + [CH3] (methyl radical)	3.827
C-N	C[N]C(=O)CC(C)C + [CH2]N(C)C	3.635
C-N	[CH2]N(C)C(=O)CC(C)C + C[N]C	3.194
C-N	C[N]CN(C)C(=O)CC(C)C + [CH3] (methyl radical)	3.440
C-H	[CH2]C(C)CC(=O)N(C)CN(C)C + [H] (hydrogen atom)	4.412
C-H	C[C](C)CC(=O)N(C)CN(C)C + [H] (hydrogen atom)	4.194
C-H	CC(C)[CH]C(=O)N(C)CN(C)C + [H] (hydrogen atom)	4.100
C-H	[CH2]N(CN(C)C)C(=O)CC(C)C + [H] (hydrogen atom)	3.999
C-H	CC(C)CC(=O)N(C)[CH]N(C)C + [H] (hydrogen atom)	3.944
C-H	[CH2]N(C)CN(C)C(=O)CC(C)C + [H] (hydrogen atom)	4.005

## NC(C(=O)NCS)[N+](=O)[O-]

bond	radicals formed	bond dissociation enthalpy (eV)
C-N	[NH2] (amino radical) + O=C([CH][N+](=O)[O-])NCS	3.802
C-C	N[CH][N+](=O)[O-] + O=[C]NCS	3.081
C-N	NC([C]=O)[N+](=O)[O-] + [NH]CS	4.356
C-N	[NH]C(=O)C(N)[N+](=O)[O-] + [CH2]S	3.999
C-S	[CH2]NC(=O)C(N)[N+](=O)[O-] + [SH] (sulfanyl radical)	2.931
N-H	[NH]C(C(=O)NCS)[N+](=O)[O-] + [H] (hydrogen atom)	4.509
C-H	N[C](C(=O)NCS)[N+](=O)[O-] + [H] (hydrogen atom)	3.237
N-H	NC(C(=O)[N]CS)[N+](=O)[O-] + [H] (hydrogen atom)	4.690
C-H	NC(C(=O)N[CH]S)[N+](=O)[O-] + [H] (hydrogen atom)	4.001
S-H	NC(C(=O)NC[S])[N+](=O)[O-] + [H] (hydrogen atom)	3.842
C-N	N[CH]C(=O)NCS + O=[N+][O-]	2.051

## CC(=O)OC1CC(CN)C(=O)O1

bond	radicals formed	bond dissociation enthalpy (eV)
C-C	[CH3] (methyl radical) + NCC1CC(O[C]=O)OC1=O	4.119
C-O	C[C]=O (acetyl radical) + NCC1CC([O])OC1=O	4.223
C-O	CC([O])=O + NCC1C[CH]OC1=O	3.962
C-C	CC(=O)OC1C[CH]C(=O)O1 + [CH2]N	3.460
C-N	[CH2]C1CC(OC(C)=O)OC1=O + [NH2] (amino radical)	3.806
C-H	[CH2]C(=O)OC1CC(CN)C(=O)O1 + [H] (hydrogen atom)	4.272
C-H	CC(=O)O[C]1CC(CN)C(=O)O1 + [H] (hydrogen atom)	4.352
C-H	CC(=O)OC1[CH]C(CN)C(=O)O1 + [H] (hydrogen atom)	4.404
C-H	CC(=O)OC1C[C](CN)C(=O)O1 + [H] (hydrogen atom)	4.057
C-H	CC(=O)OC1CC([CH]N)C(=O)O1 + [H] (hydrogen atom)	4.026
N-H	CC(=O)OC1CC(C[NH])C(=O)O1 + [H] (hydrogen atom)	4.380

## C#CCCC(=O)N(C)CC(=O)OC

bond	radicals formed	bond dissociation enthalpy (eV)
C-C	[C]#C + [CH2]CC(=O)N(C)CC(=O)OC	5.451
C-C	C#C[CH2] + [CH2]C(=O)N(C)CC(=O)OC	3.311
C-C	C#CC[CH2] + COC(=O)CN(C)[C]=O	3.827
C-N	C#CCC[C]=O + C[N]CC(=O)OC	4.081
C-N	C#CCCC(=O)[N]CC(=O)OC + [CH3] (methyl radical)	3.897
C-N	C#CCCC(=O)[N]C + [CH2]C(=O)OC	3.743
C-C	C#CCCC(=O)N([CH2])C + CO[C]=O	3.701
C-O	C#CCCC(=O)N(C)C[C]=O + C[O] (methoxy radical)	4.363
C-H	[C]#CCCC(=O)N(C)CC(=O)OC + [H] (hydrogen atom)	5.772
C-H	C#C[CH]CC(=O)N(C)CC(=O)OC + [H] (hydrogen atom)	3.892
C-H	C#CC[CH]C(=O)N(C)CC(=O)OC + [H] (hydrogen atom)	4.160
C-H	C#CCCC(=O)N([CH2])CC(=O)OC + [H] (hydrogen atom)	4.061
C-H	C#CCCC(=O)N(C)[CH]C(=O)OC + [H] (hydrogen atom)	3.781
C-H	C#CCCC(=O)N(C)CC(=O)O[CH2] + [H] (hydrogen atom)	4.374

## NC(O)=CC(=O)Cc1cccs1

bond	radicals formed	bond dissociation enthalpy (eV)
C-C	[CH]=C(N)O + O=[C]Cc1cccs1	5.190
C-C	NC(O)=C[C]=O + [CH2]c1cccs1	3.242
N-H	[NH]C(O)=CC(=O)Cc1cccs1 + [H] (hydrogen atom)	4.168
O-H	NC([O])=CC(=O)Cc1cccs1 + [H] (hydrogen atom)	3.830
C-H	NC(O)=[C]C(=O)Cc1cccs1 + [H] (hydrogen atom)	5.139
C-H	NC(O)=CC(=O)[CH]c1cccs1 + [H] (hydrogen atom)	3.445
C-H	NC(O)=CC(=O)Cc1[c]ccs1 + [H] (hydrogen atom)	5.006
C-H	NC(O)=CC(=O)Cc1c[c]cs1 + [H] (hydrogen atom)	5.001
C-H	NC(O)=CC(=O)Cc1cc[c]s1 + [H] (hydrogen atom)	5.097